Geometry of O=C(O)c1cc(F)c2cc([N+](=O)[O-])c(/C=N\O)nc2c1, C11H6FN3O5, calculated (isolated molecules, Å, at the energy minimum)

Rotational constants (GHz): 0.735, 0.189, 0.156

26
O=C(O)c1cc(F)c2cc([N+](=O)[O-])c(/C=N\O)nc2c1
H -3.3176 1.9246 0.5956
C 2.6540 0.8897 -0.7005
H 4.1409 3.3905 -1.9716
F 2.2790 -2.4540 0.6339
O -3.4468 -1.1772 2.2869
H 4.0070 -0.7668 -0.3472
H -0.1864 -2.5717 1.2244
H -4.9363 -1.2339 -0.8755
C 2.9879 -0.4184 -0.2750
C -1.6223 -1.0349 0.9147
C 3.7629 1.7235 -1.2366
C 1.3669 1.3632 -0.6232
C -3.2320 0.8844 0.3174
O 4.9082 1.3586 -1.3039
H 1.1085 2.3578 -0.9509
O -2.6372 -3.0194 1.4659
O 3.3542 2.9377 -1.6433
C 0.3468 0.5303 -0.1100
C 2.0009 -1.2129 0.2200
C -0.3726 -1.5744 0.8556
N -4.2864 0.3611 -0.1743
O -4.0698 -0.9598 -0.5664
C -1.8879 0.2667 0.4093
N -0.9219 1.0211 -0.0658
C 0.6609 -0.7791 0.3224
N -2.6608 -1.8069 1.5982